## Calculated conformers of CN(C)C/C(CCl)=N/O (isolated molecules, atoms numbered as in the SMILES, hydrogens last, ±0.004 eV)

conformer  shape                                                                       relative energy (eV)
1          C1-N2-C4-C5 72°; N2-C4-C5-C6 61°; C4-C5-C6-Cl7 80°; C5-N8-O9-H20 179°       0.000
2          C1-N2-C4-C5 -167°; N2-C4-C5-C6 55°; C4-C5-C6-Cl7 -104°; C5-N8-O9-H20 -180°  0.046
3          C1-N2-C4-C5 61°; N2-C4-C5-C6 -91°; C4-C5-C6-Cl7 -81°; C5-N8-O9-H20 -179°    0.145
4          C1-N2-C4-C5 -167°; N2-C4-C5-C6 -170°; C4-C5-C6-Cl7 87°; C5-N8-O9-H20 -179°  0.170